# Computed tautomers (isolated molecules, 298.15 K, from a machine-learned potential, ±0.016 eV)

tautomer A	tautomer B	ΔH (A to B) (eV)	ΔG (A to B) (eV)
COC=C(O)CCN	COCC(=O)CCN	-0.343	-0.343
COCC(O)=CCN	COCC(=O)CCN	-0.306	-0.335